**Conformers of O=C(N[C@H]1c2nocc2[C@H](CC(F)F)[C@H]1Br)c1ccccc1, computed (gas phase, atoms numbered as in the SMILES, hydrogens last, ±0.4 kJ/mol)**

| conformer | shape | relative energy (kJ/mol) |
| --- | --- | --- |
| 1 | O1-C2-N3-C4 -4°; C2-N3-C4-C5 174°; C9-C10-C11-C12 81°; C10-C11-C12-F13 -62°; O1-C2-C17-C18 20° | 0.0 |
| 2 | O1-C2-N3-C4 -3°; C2-N3-C4-C5 173°; C9-C10-C11-C12 174°; C10-C11-C12-F13 -179°; O1-C2-C17-C18 -22° | 1.8 |
| 3 | O1-C2-N3-C4 -6°; C2-N3-C4-C5 161°; C9-C10-C11-C12 166°; C10-C11-C12-F13 -59°; O1-C2-C17-C18 -26° | 3.1 |
| 4 | O1-C2-N3-C4 3°; C2-N3-C4-C5 -56°; C9-C10-C11-C12 75°; C10-C11-C12-F13 56°; O1-C2-C17-C18 154° | 3.3 |